**Electron affinities of radicals, calculated (isolated molecules, 298.15 K, machine-learned potential, ±0.5 kcal/mol)**

| radical | anion | electron affinity (kcal/mol) |
| --- | --- | --- |
| C1COC2CS[N]C2C1 | C1COC2CS[N-]C2C1 | 18.3 |